Bonds broken and formed (calculated, gas phase, 298.15 K, bond dissociation enthalpies in kJ/mol, ±2 kJ/mol):

N#Cc1cc(-c2ccccc2)n[nH]1 + ClCl (chlorine) → N#Cc1cc(Cl)n[nH]1 + Clc1ccccc1 (chlorobenzene); broken C-C in N#Cc1cc(-c2ccccc2)n[nH]1 523, Cl-Cl in ClCl (chlorine) 242; formed C-Cl in N#Cc1cc(Cl)n[nH]1 416, C-Cl in Clc1ccccc1 (chlorobenzene) 405; ΔH 765 - 821 = -56 kJ/mol

C=CC(SC=CB(O)O)S(C)=O + CCl (chloromethane) → C (methane) + C=CC(SC=CB(O)O)S(=O)CCl; broken H-C in C=CC(SC=CB(O)O)S(C)=O 433, C-Cl in CCl (chloromethane) 350; formed H-C in C (methane) 438, C-Cl in C=CC(SC=CB(O)O)S(=O)CCl 336; ΔH 783 - 774 = 9 kJ/mol